**Reaction enthalpies from bond strengths (calculated, gas phase, 298.15 K, bond dissociation enthalpies in kJ/mol, machine-learned potential, ±2 kJ/mol)**

CC(=O)Cc1ccno1 + chlorine (ClCl) -> hydrogen chloride (Cl) + CC(=O)Cc1oncc1Cl
Broken: H-C in CC(=O)Cc1ccno1 508.5, Cl-Cl in chlorine (ClCl) 242.0
Formed: H-Cl in hydrogen chloride (Cl) 431.1, C-Cl in CC(=O)Cc1oncc1Cl 424.5
ΔH = 750.5 - 855.6 = -105.1 kJ/mol

CC(=O)Cc1ccon1 + chloromethane (CCl) -> CCc1ccon1 + acetyl chloride (CC(=O)Cl)
Broken: C-C in CC(=O)Cc1ccon1 310.7, C-Cl in chloromethane (CCl) 349.7
Formed: C-C in CCc1ccon1 339.4, C-Cl in acetyl chloride (CC(=O)Cl) 352.4
ΔH = 660.4 - 691.8 = -31.4 kJ/mol